Acidities, computed (gas phase, 298.15 K, ±0.6 kcal/mol)

**COP(=O)(CC(O)C[N+](=O)[O-])OC**

ion formed: atom, deprotonation enthalpy (kcal/mol)
COP(=O)(CC(O)[CH-][N+](=O)[O-])OC: C, 341.6
COP(=O)(CC([O-])C[N+](=O)[O-])OC: O, 351.2

**COP(=O)(OC)OCC(O)CC(C)(C)C**

COP(=O)(OC)OCC([O-])CC(C)(C)C: O, 360.0

**COP(=O)(OC)OCC(O)CC(C)C**

COP(=O)(OC)OCC([O-])CC(C)C: O, 364.2

**COP(=O)(OC)OCC(O)CF**

COP(=O)(OC)OCC([O-])CF: O, 357.5